# Bond strengths (calculated, gas phase, 298.15 K, machine-learned potential, ±0.5 kcal/mol)

## CS(=O)(=O)CN=CCC=O

bond	radicals formed	bond dissociation enthalpy (kcal/mol)
C-S	methyl radical, [CH3] + O=CCC=NC[S](=O)=O	72.9
C-S	C[S](=O)=O + [CH2]N=CCC=O	60.0
C-N	[CH2]S(C)(=O)=O + [N]=CCC=O	78.3
C-C	[CH]=NCS(C)(=O)=O + [CH2]C=O	85.1
C-C	[CH2]C=NCS(C)(=O)=O + formyl radical, [CH]=O	71.2
C-H	[CH2]S(=O)(=O)CN=CCC=O + hydrogen atom, [H]	104.6
C-H	CS(=O)(=O)[CH]N=CCC=O + hydrogen atom, [H]	90.9
C-H	CS(=O)(=O)CN=[C]CC=O + hydrogen atom, [H]	99.2
C-H	CS(=O)(=O)CN=C[CH]C=O + hydrogen atom, [H]	85.7
C-H	CS(=O)(=O)CN=CC[C]=O + hydrogen atom, [H]	89.7

## FC(F)(F)c1ncno1

bond	radicals formed	bond dissociation enthalpy (kcal/mol)
C-F	fluorine atom, [F] + F[C](F)c1ncno1	117.7
C-C	F[C](F)F + [c]1ncno1	108.8
C-H	FC(F)(F)c1n[c]no1 + hydrogen atom, [H]	120.1

## O=[N+]([O-])CNc1cccc(F)c1

bond	radicals formed	bond dissociation enthalpy (kcal/mol)
C-N	[CH2][N+](=O)[O-] + [NH]c1cccc(F)c1	76.3
C-N	[NH]C[N+](=O)[O-] + Fc1c[c]ccc1	101.8
C-F	O=[N+]([O-])CNc1c[c]ccc1 + fluorine atom, [F]	126.6
C-H	O=[N+]([O-])[CH]Nc1cccc(F)c1 + hydrogen atom, [H]	83.4
N-H	O=[N+]([O-])C[N]c1cccc(F)c1 + hydrogen atom, [H]	93.5
C-H	O=[N+]([O-])CNc1[c]ccc(F)c1 + hydrogen atom, [H]	113.5
C-H	O=[N+]([O-])CNc1c[c]cc(F)c1 + hydrogen atom, [H]	113.3
C-H	O=[N+]([O-])CNc1cc[c]c(F)c1 + hydrogen atom, [H]	116.3
C-H	O=[N+]([O-])CNc1[c]c(F)ccc1 + hydrogen atom, [H]	115.4
C-N	O=[N+][O-] + [CH2]Nc1cccc(F)c1	54.3

## O=C(C=CCC1CC1)CCl

bond	radicals formed	bond dissociation enthalpy (kcal/mol)
C-C	O=[C]CCl + [CH]=CCC1CC1	97.2
C-C	[CH]=CC(=O)CCl + [CH2]C1CC1	99.9
C-C	[CH2]C=CC(=O)CCl + [CH]1CC1	81.2
C-C	O=[C]C=CCC1CC1 + [CH2]Cl	79.1
C-Cl	[CH2]C(=O)C=CCC1CC1 + chlorine atom, [Cl]	75.8
C-H	O=C([C]=CCC1CC1)CCl + hydrogen atom, [H]	108.9
C-H	O=C(C=[C]CC1CC1)CCl + hydrogen atom, [H]	108.0
C-H	O=C(C=C[CH]C1CC1)CCl + hydrogen atom, [H]	79.6
C-H	O=C(C=CC[C]1CC1)CCl + hydrogen atom, [H]	106.7
C-H	O=C(C=CCC1[CH]C1)CCl + hydrogen atom, [H]	109.0
C-H	O=C([CH]Cl)C=CCC1CC1 + hydrogen atom, [H]	89.7

## C#CCN=CCC(F)(F)F

bond	radicals formed	bond dissociation enthalpy (kcal/mol)
C-C	[C]#C + [CH2]N=CCC(F)(F)F	110.4
C-N	C#C[CH2] + [N]=CCC(F)(F)F	62.8
C-C	[CH]=NCC#C + [CH2]C(F)(F)F	92.4
C-C	C#CCN=C[CH2] + F[C](F)F	88.9
C-F	C#CCN=CC[C](F)F + fluorine atom, [F]	127.5
C-H	[C]#CCN=CCC(F)(F)F + hydrogen atom, [H]	133.6
C-H	C#C[CH]N=CCC(F)(F)F + hydrogen atom, [H]	79.9
C-H	C#CCN=[C]CC(F)(F)F + hydrogen atom, [H]	98.5
C-H	C#CCN=C[CH]C(F)(F)F + hydrogen atom, [H]	94.9

## CN(C)C1CCN(C(=O)O)C1

bond	radicals formed	bond dissociation enthalpy (kcal/mol)
C-N	methyl radical, [CH3] + C[N]C1CCN(C(=O)O)C1	78.5
C-N	C[N]C + O=C(O)N1C[CH]CC1	79.0
C-N	CN(C)C1CC[N]C1 + O=[C]O	96.4
C-O	CN(C)C1CCN([C]=O)C1 + hydroxyl radical, [OH]	109.0
C-H	[CH2]N(C)C1CCN(C(=O)O)C1 + hydrogen atom, [H]	93.2
C-H	CN(C)[C]1CCN(C(=O)O)C1 + hydrogen atom, [H]	91.6
C-H	CN(C)C1[CH]CN(C(=O)O)C1 + hydrogen atom, [H]	99.8
C-H	CN(C)C1C[CH]N(C(=O)O)C1 + hydrogen atom, [H]	92.3
O-H	CN(C)C1CCN(C([O])=O)C1 + hydrogen atom, [H]	108.9
C-H	CN(C)C1[CH]N(C(=O)O)CC1 + hydrogen atom, [H]	93.1

## C=CC1CCCCC1CO

bond	radicals formed	bond dissociation enthalpy (kcal/mol)
C-C	vinyl radical, [CH]=C + OCC1[CH]CCCC1	100.4
C-C	C=CC1[CH]CCCC1 + [CH2]O	86.6
C-O	[CH2]C1CCCCC1C=C + hydroxyl radical, [OH]	94.6
C-H	[CH]=CC1CCCCC1CO + hydrogen atom, [H]	111.4
C-H	C=[C]C1CCCCC1CO + hydrogen atom, [H]	107.9
C-H	C=C[C]1CCCCC1CO + hydrogen atom, [H]	84.7
C-H	C=CC1[CH]CCCC1CO + hydrogen atom, [H]	99.4
C-H	C=CC1C[CH]CCC1CO + hydrogen atom, [H]	99.1
C-H	C=CC1CC[CH]CC1CO + hydrogen atom, [H]	99.2
C-H	C=CC1CCC[CH]C1CO + hydrogen atom, [H]	99.1
C-H	C=CC1CCCC[C]1CO + hydrogen atom, [H]	98.4
C-H	C=CC1CCCCC1[CH]O + hydrogen atom, [H]	94.8
O-H	C=CC1CCCCC1C[O] + hydrogen atom, [H]	104.9

## O=CCOC(=O)NCC(=O)O

bond	radicals formed	bond dissociation enthalpy (kcal/mol)
C-C	formyl radical, [CH]=O + [CH2]OC(=O)NCC(=O)O	80.9
C-O	[CH2]C=O + [O]C(=O)NCC(=O)O	80.8
C-O	[O]CC=O + O=[C]NCC(=O)O	99.8
C-N	O=[C]OCC=O + [NH]CC(=O)O	103.5
C-N	[NH]C(=O)OCC=O + [CH2]C(=O)O	92.3
C-C	[CH2]NC(=O)OCC=O + O=[C]O	86.4
C-O	O=[C]CNC(=O)OCC=O + hydroxyl radical, [OH]	110.3
C-H	O=[C]COC(=O)NCC(=O)O + hydrogen atom, [H]	89.5
C-H	O=C[CH]OC(=O)NCC(=O)O + hydrogen atom, [H]	87.6
N-H	O=CCOC(=O)[N]CC(=O)O + hydrogen atom, [H]	110.5
C-H	O=CCOC(=O)N[CH]C(=O)O + hydrogen atom, [H]	84.1
O-H	[O]C(=O)CNC(=O)OCC=O + hydrogen atom, [H]	111.4